## Reaction enthalpies from bond strengths, calculated (isolated molecules, 298.15 K, bond dissociation enthalpies in kcal/mol, machine-learned potential, ±0.4 kcal/mol)

NCC(Cl)C[SiH3] + N → NCl + NCCC[SiH3]
Broken: Cl-C in NCC(Cl)C[SiH3] 84.2, N-H in N 107.2
Formed: Cl-N in NCl 61.3, C-H in NCCC[SiH3] 97.0
ΔH = 191.4 - 158.3 = 33.1 kcal/mol